Calculated conformers (isolated molecules, atoms numbered as in the SMILES, hydrogens last, ±0.4 kJ/mol)

**OB(O)C1(Oc2ncnn2/C=N/[C@H]2CCCOCNC2)CC1**

| conformer | shape | ΔE (kJ/mol) |
| --- | --- | --- |
| 1 | H23-O1-B2-O3 169°; O1-B2-O3-H24 -3°; O1-B2-C4-O5 -27°; B2-C4-O5-C6 77°; C4-O5-C6-N7 -59°; hydrogen bond O1-H···N7 1.88 Å | 0.00 |
| 2 | H23-O1-B2-O3 0°; O1-B2-O3-H24 177°; O1-B2-C4-O5 171°; B2-C4-O5-C6 -75°; C4-O5-C6-N7 6° | 11.36 |
| 3 | H23-O1-B2-O3 4°; O1-B2-O3-H24 -167°; O1-B2-C4-O5 -148°; B2-C4-O5-C6 -70°; C4-O5-C6-N7 31°; hydrogen bond O3-H···N7 1.83 Å | 13.86 |
| 4 | H23-O1-B2-O3 -173°; O1-B2-O3-H24 -174°; O1-B2-C4-O5 52°; B2-C4-O5-C6 -74°; C4-O5-C6-N7 20°; hydrogen bond O1-H···N7 1.86 Å | 31.95 |
| 5 | H23-O1-B2-O3 0°; O1-B2-O3-H24 -6°; O1-B2-C4-O5 170°; B2-C4-O5-C6 -66°; C4-O5-C6-N7 -3° | 41.12 |

**CC(=O)N(C)C[C@H]1CO1**

| conformer | shape | ΔE (kJ/mol) |
| --- | --- | --- |
| 1 | C1-C2-N4-C5 -6°; C2-N4-C6-C7 91°; N4-C6-C7-C8 -26° | 0.00 |
| 2 | C1-C2-N4-C5 13°; C2-N4-C6-C7 -88°; N4-C6-C7-C8 -146° | 0.03 |
| 3 | C1-C2-N4-C5 -179°; C2-N4-C6-C7 91°; N4-C6-C7-C8 -20° | 4.51 |
| 4 | C1-C2-N4-C5 8°; C2-N4-C6-C7 -86°; N4-C6-C7-C8 96° | 5.79 |
| 5 | C1-C2-N4-C5 -12°; C2-N4-C6-C7 84°; N4-C6-C7-C8 93° | 6.36 |

**C=C(/C=C/C#N)CC**

| conformer | shape | ΔE (kJ/mol) |
| --- | --- | --- |
| 1 | C1-C2-C3-C4 180°; C1-C2-C7-C8 0° | 0.00 |
| 2 | C1-C2-C3-C4 -177°; C1-C2-C7-C8 -103° | 1.61 |
| 3 | C1-C2-C3-C4 -35°; C1-C2-C7-C8 115° | 11.37 |
| 4 | C1-C2-C3-C4 -37°; C1-C2-C7-C8 1° | 11.88 |
| 5 | C1-C2-C3-C4 -34°; C1-C2-C7-C8 -106° | 13.27 |